Heats of reaction, computed (gas phase, 298.15 K, machine-learned potential, ±0.8 kcal/mol)

reaction	type	ΔH (kcal/mol)	Gibbs energy of reaction (kcal/mol)
C#Cc1oc(-c2ccccc2)cc1NC(C)=O + chlorine (ClCl) = C#Cc1oc(-c2ccccc2Cl)cc1NC(C)=O + hydrogen chloride (Cl)	chlorination of the aromatic ring	-26.7	-25.8
C#Cc1oc(-c2ccccc2)cc1NC(C)=O + hydrogen ([H][H]) = C=Cc1oc(-c2ccccc2)cc1NC(C)=O	hydrogenation of the C#C bond to C=C	-42.1	-33.2
C#Cc1oc(C(=O)O)cc1-c1ccccc1 + nitric acid (O[N+](=O)[O-]) = C#Cc1oc(C(=O)O)cc1-c1cccc([N+](=O)[O-])c1 + water (O)	nitration of the aromatic ring with nitric acid	-30.2	-28.5
C#Cc1oc(C(=O)O)cc1-c1ccccc1 + methane (C) = C#Cc1oc(C)cc1-c1ccccc1 + formic acid (O=CO)	exchange of groups with methane	5.1	2.9
C#Cc1oc(Cl)cc1OC(C)=O + hydrogen ([H][H]) = C=Cc1oc(Cl)cc1OC(C)=O	hydrogenation of the C#C bond to C=C	-44.8	-35.8
C#Cc1oc(Cl)cc1OC(C)=O + nitric acid (O[N+](=O)[O-]) = C#Cc1oc(Cl)c([N+](=O)[O-])c1OC(C)=O + water (O)	nitration of the aromatic ring with nitric acid	-22.5	-20.6
C#Cc1oc(N)cc1C(C)=O + methylamine (CN) = C#Cc1oc(N)cc1C(C)=NC + water (O)	imine formation with methylamine	-0.2	0.9
C#Cc1oc(N)cc1C(C)=O + hydrogen ([H][H]) = C=Cc1oc(N)cc1C(C)=O	hydrogenation of the C#C bond to C=C	-43.9	-35.0
C=Cc1cc(Br)oc1-c1ccccc1 + hydrogen bromide (Br) = BrCCc1cc(Br)oc1-c1ccccc1	addition of hydrogen bromide to the C=C bond	-14.4	-3.4
C=Cc1cc(Br)oc1-c1ccccc1 + methane (C) = ethylene (C=C) + Cc1cc(Br)oc1-c1ccccc1	exchange of groups with methane	7.4	6.4
C=Cc1cc(C#N)c(N(C)C)o1 + water (O) = C=Cc1cc(C(N)=O)c(N(C)C)o1	addition of water to the C≡N bond	-17.6	-5.7
C=Cc1cc(C#N)c(N(C)C)o1 + hydrogen bromide (Br) = CN(C)c1oc(CCBr)cc1C#N	addition of hydrogen bromide to the C=C bond	-13.1	-2.6
C=Cc1cc(C#N)oc1Cc1ccccc1 + hydrogen bromide (Br) = N#Cc1cc(CCBr)c(Cc2ccccc2)o1	addition of hydrogen bromide to the C=C bond	-15.7	-4.5
C=Cc1cc(C#N)oc1Cc1ccccc1 + hydrogen chloride (Cl) = N#Cc1cc(CCCl)c(Cc2ccccc2)o1	addition of hydrogen chloride to the C=C bond	-13.4	-2.4
C=Cc1cc(C(=O)OC)c(Cl)o1 + 1,3-butadiene (C=CC=C) = COC(=O)c1cc(C2CC=CCC2)oc1Cl	Diels-Alder reaction with 1,3-butadiene	-37.1	-22.5
C=Cc1cc(C(=O)OC)c(Cl)o1 + hydrogen bromide (Br) = COC(=O)c1cc(CCBr)oc1Cl	addition of hydrogen bromide to the C=C bond	-13.6	-3.2